A distorted molecule, calculated positions (Å) and forces (eV/Å, ±0.009). Atoms in the order of the SMILES, hydrogens last

**C[C@H]1CC[C@@H](C(N)=O)CC1**

Energy above the relaxed shape: 2.042 eV

25
positions, forces
C 0.905 -0.400 2.396 -2.072 -0.162 1.667
C 1.259 -0.862 1.001 0.971 -4.356 1.198
C 0.118 -1.705 0.371 0.923 0.675 -1.271
C -1.018 -0.822 -0.062 0.573 1.888 0.579
C -0.572 0.325 -1.050 3.925 -2.440 5.018
C -1.606 1.179 -1.313 -7.303 7.170 2.333
N -1.974 1.388 -2.565 0.528 -1.670 -5.356
O -2.322 1.937 -0.481 3.179 -3.357 -1.586
C 0.638 1.083 -0.268 -2.209 1.650 -2.139
C 1.740 0.169 0.095 -0.345 2.249 1.438
H 1.699 0.153 2.890 0.322 -0.102 -0.120
H 0.607 -1.290 3.138 0.562 1.868 -1.819
H 0.038 0.344 2.363 0.885 -1.134 0.180
H 2.126 -1.601 1.135 -0.960 0.806 -0.077
H 0.436 -2.252 -0.555 0.306 0.488 0.714
H -0.237 -2.476 1.016 -0.213 -0.403 0.779
H -1.516 -0.336 0.784 0.147 -0.019 -0.100
H -1.719 -1.430 -0.509 -1.816 -1.181 -1.183
H -0.187 -0.121 -1.908 0.770 -0.692 -1.605
H -2.831 1.905 -2.899 1.672 -0.816 1.315
H -1.458 0.812 -3.332 -1.510 1.559 1.844
H 0.222 1.667 0.560 -0.157 -0.585 0.086
H 0.935 1.894 -0.957 0.325 -0.410 0.110
H 2.475 0.764 0.634 0.396 0.037 -0.157
H 2.163 -0.209 -0.763 1.102 -1.063 -1.846